# Calculated electron affinities of radicals (isolated molecules, 298.15 K, from a machine-learned potential, ±1.8 kJ/mol)

radical: anion, electron affinity (kJ/mol)
CC(=O)N[CH]C#N: CC(=O)N[CH-]C#N, 165
[CH2]C(=O)NCC#N: [CH2-]C(=O)NCC#N, 198
[NH]c1cnccc1[N+](=O)[O-]: [NH-]c1cnccc1[N+](=O)[O-], 293
CC(=O)[N]CC#N: CC(=O)[N-]CC#N, 327